## Electron affinities of radicals, computed (gas phase, 298.15 K, ±0.019 eV)

| radical | anion | electron affinity (eV) |
| --- | --- | --- |
| C[C](Br)C(C)=O | CC(=O)[C-](C)Br | 1.875 |
| [CH2]C(=O)C(C)Br | [CH2-]C(=O)C(C)Br | 2.231 |
| [CH2]C(=O)CC(C)Br | [CH2-]C(=O)CC(C)Br | 2.247 |
| [CH2]C(=O)C(Br)CCl | [CH2-]C(=O)C(Br)CCl | 2.494 |
| [CH2]C(=O)CC(Br)CO | [CH2-]C(=O)CC(Br)CO | 2.587 |
| CC(=O)CC(Br)C[O] | CC(=O)CC(Br)C[O-] | 2.754 |